Enthalpies of isomers of C11H22S (computed, gas phase, 298.15 K, from a machine-learned potential, ±0.9 kJ/mol):

| isomer | enthalpy above the lowest of these (kJ/mol) |
| --- | --- |
| CS[C@H]1CCCC[C@@H]1C(C)(C)C | 10 |
| CS[C@H]1CCCC[C@H]1C(C)(C)C | 0 |